Calculated geometry (isolated molecules, Å, at the energy minimum)

F[C@@H]1CCC[C@H](C(F)(F)F)O1, C6H8F4O

19
F[C@@H]1CCC[C@H](C(F)(F)F)O1
F -1.8300 -2.0398 -1.7637
C 1.5282 -0.1058 -0.7927
H 1.3738 0.5851 -1.6315
H 0.4831 1.8225 1.8377
C -0.7645 -0.3540 -0.5042
H 0.2265 2.1486 0.1350
C -0.7650 0.3717 0.8314
C 1.7031 0.6265 0.5136
H -0.6587 -0.3670 1.6267
F -3.0442 -0.8530 -0.4358
H 1.9480 -0.1154 1.2748
C 0.4048 1.3500 0.8605
H 2.5369 1.3222 0.4273
C -1.8389 -1.4203 -0.5866
H -0.9726 0.3523 -1.3185
F 2.6276 -0.8553 -1.0720
O 0.4619 -1.0131 -0.7346
F -1.7068 -2.3445 0.3632
H -1.7132 0.8893 0.9693

Rotational constants (GHz): 1.880, 0.760, 0.616

F[C@@H]1CCC[C@H](F)O1, C5H8F2O

16
F[C@@H]1CCC[C@H](F)O1
C 0.6537 -0.7497 0.7452
O -0.8547 0.9638 -0.9794
C -1.5218 0.1669 -0.0502
H 0.8180 1.4405 -1.9191
H 0.5132 -1.6894 0.2116
H 1.2701 -0.9544 1.6188
H 2.2807 -0.1067 -0.5536
F -1.9305 -1.0043 -0.6575
F 0.4013 -0.4875 -2.1838
C 0.4439 0.6023 -1.3365
H -2.4221 0.7224 0.2012
H -0.5576 0.7240 1.7516
C -0.6957 -0.1863 1.1647
H 1.5325 1.1870 0.3835
H -1.2652 -0.8918 1.7671
C 1.3342 0.2631 -0.1635

Rotational constants (GHz): 2.707, 2.265, 1.692

F[C@@H]1CCC[C@@H](c2ccccc2)O1, C11H13FO

26
F[C@@H]1CCC[C@@H](c2ccccc2)O1
C 2.0643 -0.6310 2.7874
H -2.9162 1.9056 -0.8973
C 1.5451 0.1633 1.7703
C -1.8655 1.6903 -1.0885
H -1.3423 2.6469 -1.1391
H 2.2351 -2.6213 3.5728
C 0.7842 -0.4001 0.7497
H -0.0202 -2.2176 -0.0499
C -0.2821 0.5017 -2.6170
C -1.7114 0.9536 -2.4123
F 0.5005 1.6332 -2.8452
H 0.8973 -3.6365 1.7556
H 0.7610 1.4035 -0.3765
C 0.5541 -1.7748 0.7514
H -1.2989 1.3698 0.9858
H 2.6562 -0.1818 3.5722
H -1.8374 -0.0843 0.1490
C 1.0765 -2.5705 1.7642
H -2.0033 1.5749 -3.2579
H -2.3387 0.0600 -2.4197
C 1.8297 -2.0009 2.7862
H -0.1653 -0.1380 -3.4889
C -1.2725 0.8442 0.0307
C 0.1714 0.4858 -0.2958
H 1.7381 1.2288 1.7654
O 0.2401 -0.2050 -1.5525

Rotational constants (GHz): 1.971, 0.434, 0.428

N#C[C@@H]1CCC[C@H](Br)O1, C6H8BrNO

17
N#C[C@@H]1CCC[C@H](Br)O1
H -1.8208 -0.9498 0.2635
H -0.1934 1.1525 1.7543
C 0.6184 -0.9413 -0.6250
H -0.1674 2.3951 -0.3943
H 1.7078 0.8036 -0.0622
C -0.8947 0.8808 0.9645
H -1.8544 1.3443 1.1869
Br -1.6189 -1.2667 2.6946
H -0.1419 -1.2362 -1.3595
H 1.2354 0.7721 -1.7624
O 0.1659 -1.2751 0.6815
C -1.0490 -0.6229 0.9656
C 1.8216 -1.7409 -0.8789
C -0.3655 1.3246 -0.3986
C 0.8995 0.5515 -0.7496
H -1.1261 1.1432 -1.1628
N 2.7835 -2.3347 -1.1176

Rotational constants (GHz): 2.028, 0.637, 0.500

N#C[C@@H]1CCC[C@H](C(N)=O)O1, C7H10N2O2

21
N#C[C@@H]1CCC[C@H](C(N)=O)O1
H 0.0356 2.8037 2.7865
C 0.7186 -1.3231 -1.2061
C -0.3266 -0.4227 -1.8541
H -1.6780 0.0654 0.5005
C 0.3873 -1.4941 0.2723
H 0.7093 1.2343 2.4244
H -0.0577 -0.2241 -2.8904
N 0.0703 1.9786 2.2177
H 0.7553 -2.3035 -1.6807
C 1.4103 -2.2887 0.9638
H -1.2920 -0.9361 -1.8664
O 0.3137 -0.2467 0.9383
C -0.4551 0.8799 -1.0742
O -1.6324 2.7044 0.9037
H 1.7100 -0.8742 -1.2827
H 0.4692 1.4573 -1.1496
H -1.2679 1.4986 -1.4489
C -0.8075 1.8617 1.2020
H -0.5718 -2.0177 0.3754
N 2.2232 -2.9309 1.4756
C -0.7138 0.5780 0.3932

Rotational constants (GHz): 1.850, 0.781, 0.577

N#C[C@@H]1CCC[C@@H](C=O)O1, C7H9NO2

19
N#C[C@@H]1CCC[C@@H](C=O)O1
C 1.5455 0.2353 -0.7130
H 2.5371 0.6681 -0.5831
H 0.5451 1.9004 0.2156
N 1.6506 0.3024 2.7568
C -0.9134 0.6447 -0.7513
C 1.2971 -0.7964 0.3844
H -2.2398 -2.2239 0.5610
C 0.4597 1.3049 -0.6967
H 0.5921 1.9843 -1.5371
H 1.5304 -0.2993 -1.6637
C -1.0316 -0.3776 0.3639
H -1.0479 0.1326 -1.7066
C -2.3289 -1.1515 0.3196
O -3.3858 -0.6400 0.0514
O 0.0026 -1.3557 0.2976
H -0.9876 0.1281 1.3395
C 1.5068 -0.1938 1.7224
H -1.7179 1.3708 -0.6498
H 1.9859 -1.6335 0.2891

Rotational constants (GHz): 2.208, 0.993, 0.841